Proton affinities (computed, isolated molecules, 298.15 K, ±1.7 kJ/mol):

**CC(C)(C)CO**

| ion formed | atom | proton affinity (kJ/mol) |
| --- | --- | --- |
| CC(C)(C)C[OH2+] | O | 794.4 |

**CC(C)CO**

| ion formed | atom | proton affinity (kJ/mol) |
| --- | --- | --- |
| CC(C)C[OH2+] | O | 788.4 |

**CN(C)CO**

| ion formed | atom | proton affinity (kJ/mol) |
| --- | --- | --- |
| C[NH+](C)CO | N | 936.1 |

**CS(=O)(=O)CO**

| ion formed | atom | proton affinity (kJ/mol) |
| --- | --- | --- |
| CS(=O)(=[OH+])CO | O | 786.0 |